Computed conformers (gas phase, atoms numbered as in the SMILES, hydrogens last, ±0.1 kcal/mol):

CC(=O)OCNC(=O)c1cccc(C2CC2)c1:

| conformer | shape | energy above the lowest (kcal/mol) |
| --- | --- | --- |
| 1 | C1-C2-O4-C5 -180°; C2-O4-C5-N6 68°; O4-C5-N6-C7 86°; C5-N6-C7-O8 8°; N6-C7-C9-C10 160° | 0.00 |
| 2 | C1-C2-O4-C5 179°; C2-O4-C5-N6 68°; O4-C5-N6-C7 88°; C5-N6-C7-O8 6°; N6-C7-C9-C10 161° | 0.83 |
| 3 | C1-C2-O4-C5 178°; C2-O4-C5-N6 68°; O4-C5-N6-C7 86°; C5-N6-C7-O8 6°; N6-C7-C9-C10 160° | 0.92 |
| 4 | C1-C2-O4-C5 -180°; C2-O4-C5-N6 68°; O4-C5-N6-C7 85°; C5-N6-C7-O8 7°; N6-C7-C9-C10 -20° | 0.98 |
| 5 | C1-C2-O4-C5 -178°; C2-O4-C5-N6 -67°; O4-C5-N6-C7 -90°; C5-N6-C7-O8 -9°; N6-C7-C9-C10 165° | 1.01 |

Cc1ccc(CSCC2CCC2)cc1:

| conformer | shape | energy above the lowest (kcal/mol) |
| --- | --- | --- |
| 1 | C4-C5-C6-S7 -68°; C5-C6-S7-C8 -58°; C6-S7-C8-C9 91°; S7-C8-C9-C10 170° | 0.00 |
| 2 | C4-C5-C6-S7 -51°; C5-C6-S7-C8 -57°; C6-S7-C8-C9 -81°; S7-C8-C9-C10 179° | 0.13 |
| 3 | C4-C5-C6-S7 -67°; C5-C6-S7-C8 -58°; C6-S7-C8-C9 -70°; S7-C8-C9-C10 -70° | 0.28 |
| 4 | C4-C5-C6-S7 -111°; C5-C6-S7-C8 60°; C6-S7-C8-C9 -178°; S7-C8-C9-C10 172° | 0.31 |
| 5 | C4-C5-C6-S7 70°; C5-C6-S7-C8 61°; C6-S7-C8-C9 -178°; S7-C8-C9-C10 171° | 0.33 |